Conformers (computed, gas phase, atoms numbered as in the SMILES, hydrogens last, from a machine-learned potential, ±0.1 kcal/mol)

CC(=O)Nc1cc2ccc(C(C)(C)C)cc2o1:

conformer: shape, relative energy (kcal/mol)
1: C1-C2-N4-C5 179°; C2-N4-C5-C6 0°; C9-C10-C11-C12 60°, 0.00
2: C1-C2-N4-C5 -180°; C2-N4-C5-C6 0°; C9-C10-C11-C12 0°, 0.29
3: C1-C2-N4-C5 0°; C2-N4-C5-C6 0°; C9-C10-C11-C12 180°, 2.24
4: C1-C2-N4-C5 0°; C2-N4-C5-C6 0°; C9-C10-C11-C12 0°, 2.51
5: C1-C2-N4-C5 0°; C2-N4-C5-C6 180°; C9-C10-C11-C12 -180°, 3.44

NC(=O)c1cc(C(=O)O)c(N)[nH]1:

1: H13-N1-C2-O3 170°; N1-C2-C4-C5 0°; C5-C6-C7-O8 -178°; C6-C7-O9-H16 -180°; C6-C10-N11-H17 -148°; hydrogen bond N11-H···O8 2.12 Å, 0.00
2: H13-N1-C2-O3 -7°; N1-C2-C4-C5 0°; C5-C6-C7-O8 -1°; C6-C7-O9-H16 -180°; C6-C10-N11-H17 147°, 2.01
3: H13-N1-C2-O3 -163°; N1-C2-C4-C5 2°; C5-C6-C7-O8 -177°; C6-C7-O9-H16 1°; C6-C10-N11-H17 -13°; hydrogen bond N11-H···O8 2.06 Å, 5.45
4: H13-N1-C2-O3 145°; N1-C2-C4-C5 162°; C5-C6-C7-O8 177°; C6-C7-O9-H16 179°; C6-C10-N11-H17 12°; hydrogen bond N11-H···O8 2.10 Å, 5.77

OB(O)[C@@]1(Oc2ccc3cnccc3c2)CC[C@@H]2CCCC[C@@H]21:

1: H24-O1-B2-O3 -177°; O1-B2-O3-H25 0°; O1-B2-C4-O5 -33°; B2-C4-O5-C6 -61°; C4-O5-C6-C7 179°, 0.00
2: H24-O1-B2-O3 -1°; O1-B2-O3-H25 -4°; O1-B2-C4-O5 142°; B2-C4-O5-C6 -56°; C4-O5-C6-C7 174°; C17 on C18 axial; C4 on C23 equatorial, 1.45
3: H24-O1-B2-O3 4°; O1-B2-O3-H25 0°; O1-B2-C4-O5 41°; B2-C4-O5-C6 56°; C4-O5-C6-C7 -172°; C17 on C18 axial; C4 on C23 equatorial, 1.62
4: H24-O1-B2-O3 0°; O1-B2-O3-H25 -5°; O1-B2-C4-O5 142°; B2-C4-O5-C6 -54°; C4-O5-C6-C7 172°, 4.46

OB(O)[C@@]1(Oc2ccc3cnccc3c2)CC[C@H]2CCCC[C@@H]21:

1: H24-O1-B2-O3 1°; O1-B2-O3-H25 178°; O1-B2-C4-O5 -158°; B2-C4-O5-C6 64°; C4-O5-C6-C7 179°; C17 on C18 equatorial; C4 on C23 equatorial, 0.00
2: H24-O1-B2-O3 179°; O1-B2-O3-H25 1°; O1-B2-C4-O5 25°; B2-C4-O5-C6 64°; C4-O5-C6-C7 -2°; C17 on C18 equatorial; C4 on C23 equatorial, 1.54
3: H24-O1-B2-O3 -1°; O1-B2-O3-H25 -177°; O1-B2-C4-O5 152°; B2-C4-O5-C6 -53°; C4-O5-C6-C7 -179°; C17 on C18 equatorial; C4 on C23 equatorial, 2.98
4: H24-O1-B2-O3 -1°; O1-B2-O3-H25 -178°; O1-B2-C4-O5 151°; B2-C4-O5-C6 -50°; C4-O5-C6-C7 -3°; C17 on C18 equatorial; C4 on C23 equatorial, 4.42

OB(O)[C@@]1(Oc2ccc3cnccc3c2)CC[C@H]2CCCC[C@H]21:

1: H24-O1-B2-O3 177°; O1-B2-O3-H25 178°; O1-B2-C4-O5 32°; B2-C4-O5-C6 64°; C4-O5-C6-C7 176°; C17 on C18 axial; C4 on C23 equatorial, 0.00
2: H24-O1-B2-O3 -1°; O1-B2-O3-H25 -4°; O1-B2-C4-O5 143°; B2-C4-O5-C6 -59°; C4-O5-C6-C7 178°; C17 on C18 axial; C4 on C23 equatorial, 3.44
3: H24-O1-B2-O3 3°; O1-B2-O3-H25 2°; O1-B2-C4-O5 33°; B2-C4-O5-C6 59°; C4-O5-C6-C7 -176°, 6.60

CC(C)/C=C/[C@@H](C=O)CN:

1: C1-C2-C4-C5 120°; C4-C5-C6-C7 111°; C5-C6-C7-O8 113°; C5-C6-C9-N10 177°; C6-C9-N10-H24 -167°, 0.00
2: C1-C2-C4-C5 121°; C4-C5-C6-C7 104°; C5-C6-C7-O8 128°; C5-C6-C9-N10 -59°; C6-C9-N10-H24 -77°, 0.24
3: C1-C2-C4-C5 118°; C4-C5-C6-C7 -31°; C5-C6-C7-O8 120°; C5-C6-C9-N10 171°; C6-C9-N10-H24 -168°, 0.38
4: C1-C2-C4-C5 4°; C4-C5-C6-C7 106°; C5-C6-C7-O8 128°; C5-C6-C9-N10 -59°; C6-C9-N10-H24 166°, 0.51
5: C1-C2-C4-C5 -118°; C4-C5-C6-C7 112°; C5-C6-C7-O8 115°; C5-C6-C9-N10 177°; C6-C9-N10-H24 -59°, 0.71